## Computed geometry and vibrations (gas phase, Å, at the energy minimum)

### COC(=O)[C@H]1CCC[C@H]1N[N+](=O)[O-], C7H12N2O4

25
COC(=O)[C@H]1CCC[C@H]1N[N+](=O)[O-] C7H12N2O4
O 1.037 0.973 -0.920
O -0.985 0.938 -1.885
N 0.759 0.857 1.906
H -1.755 0.244 0.395
C 0.534 -2.196 -0.130
H -1.288 -1.751 -1.297
C -0.424 1.703 -2.961
C -0.894 -1.654 -0.288
H -1.239 1.863 -3.657
H -0.044 2.650 -2.588
H 1.103 -2.008 -1.039
H 0.542 -3.270 0.041
C -0.126 0.635 -0.908
C 0.104 -0.340 1.413
H -0.531 -0.706 2.216
H 1.369 -2.035 1.905
H -1.575 -2.170 0.389
H 1.407 1.287 1.258
O 0.402 2.977 2.408
H 0.385 1.152 -3.432
N -0.065 1.851 2.398
C -0.784 -0.191 0.168
O -1.162 1.521 2.820
H 2.079 -0.927 0.741
C 1.151 -1.406 1.045

Vibrational wavenumbers, cm⁻¹: 29, 62, 79, 93, 110, 150, 163, 177, 209, 265, 305, 348, 384, 468, 540, 594, 631, 680, 720, 773, 789, 805, 841, 856, 893, 909, 962, 984, 1028, 1034, 1045, 1073, 1129, 1172, 1186, 1200, 1209, 1216, 1241, 1262, 1284, 1310, 1323, 1340, 1351, 1371, 1383, 1419, 1465, 1482, 1495, 1498, 1503, 1508, 1520, 1651, 1767, 3059, 3067, 3069, 3080, 3105, 3110, 3114, 3123, 3136, 3153, 3186, 3551
Zero-point energy: 539 kJ/mol
Entropy at 298.15 K (vibrations below 60 cm^-1 counted as 60): 470.6 J/(mol K)
Rotational constants (GHz): 1.007, 0.677, 0.497

### O=C(Oc1cccnc1)[C@H]1C[C@H]2CCN[C@H]21, C12H14N2O2

30
O=C(Oc1cccnc1)[C@H]1C[C@H]2CCN[C@H]21 C12H14N2O2
C -2.447 -1.170 0.780
H 0.312 0.617 -4.179
C -1.796 -0.076 -0.086
O 0.081 -1.444 -0.728
C -2.333 -0.263 2.031
H 0.253 -1.339 1.801
H -1.856 1.800 1.140
C 1.087 0.559 -2.185
H -1.534 -1.781 3.386
H -3.458 -1.443 0.488
H -1.472 -0.125 4.004
H -2.484 0.435 -0.756
H 4.422 0.637 -3.951
C 2.219 0.543 -1.389
C -0.548 -0.428 -0.828
O -0.182 0.614 -1.628
C 1.203 0.602 -3.565
H 0.054 1.521 2.235
H -1.837 -2.071 0.839
N 2.383 0.635 -4.188
C 3.446 0.567 -2.035
H 2.123 0.514 -0.313
N -0.126 0.715 1.653
C -1.370 -0.740 3.108
H -3.285 0.090 2.420
C 0.002 -0.510 2.463
H 4.368 0.553 -1.472
H 0.810 -0.398 3.183
C -1.512 0.771 1.195
C 3.477 0.614 -3.425

Vibrational wavenumbers, cm⁻¹: 30, 35, 66, 92, 112, 148, 223, 236, 265, 317, 366, 402, 416, 450, 507, 577, 593, 621, 633, 679, 720, 744, 755, 800, 804, 831, 846, 861, 878, 909, 927, 937, 960, 972, 980, 1002, 1006, 1038, 1043, 1059, 1068, 1094, 1127, 1139, 1144, 1163, 1185, 1189, 1213, 1229, 1246, 1259, 1267, 1269, 1277, 1321, 1333, 1354, 1365, 1373, 1395, 1458, 1462, 1490, 1491, 1511, 1522, 1630, 1636, 1813, 3044, 3063, 3075, 3100, 3102, 3107, 3119, 3122, 3139, 3178, 3183, 3200, 3212, 3537
Zero-point energy: 652 kJ/mol
Entropy at 298.15 K (vibrations below 60 cm^-1 counted as 60): 477.7 J/(mol K)
Rotational constants (GHz): 1.489, 0.296, 0.271

### O=C(Oc1cccnc1)[C@H]1C[C@@H]2CCN[C@H]21, C12H14N2O2

30
O=C(Oc1cccnc1)[C@H]1C[C@@H]2CCN[C@H]21 C12H14N2O2
C -0.550 -1.140 0.174
H 0.216 -0.140 -2.030
H 2.748 -0.999 -0.663
H 1.498 2.208 -2.088
H 3.195 1.857 -1.766
H 3.106 -0.217 -2.970
C 1.182 -0.647 -2.058
C -2.726 1.954 2.236
H 1.154 -2.364 0.516
H -2.892 2.993 1.992
C 1.752 -0.538 -0.679
C -3.540 1.315 3.166
C -2.414 -0.653 2.939
H -1.027 1.673 0.913
C -1.558 -0.090 2.007
N -3.396 0.037 3.522
N 1.792 0.888 -0.445
H 2.484 1.148 0.244
C 2.196 1.423 -1.803
C 0.776 -1.688 -0.247
H 1.680 -2.818 -1.898
O -1.503 -0.924 -0.520
C 0.849 -2.132 -1.745
C -1.701 1.236 1.638
H -0.064 -2.531 -2.177
C 2.127 0.244 -2.837
O -0.511 -0.853 1.509
H -2.294 -1.690 3.223
H -4.345 1.854 3.649
H 1.768 0.594 -3.802

Vibrational wavenumbers, cm⁻¹: 23, 29, 60, 88, 110, 142, 166, 257, 268, 300, 353, 405, 416, 424, 499, 527, 576, 602, 627, 672, 691, 720, 782, 803, 816, 829, 845, 881, 894, 910, 922, 937, 956, 972, 999, 1002, 1010, 1042, 1057, 1064, 1094, 1107, 1127, 1140, 1164, 1169, 1192, 1213, 1215, 1235, 1242, 1249, 1264, 1267, 1294, 1319, 1336, 1354, 1378, 1414, 1439, 1449, 1462, 1486, 1504, 1511, 1523, 1631, 1636, 1813, 2969, 3051, 3054, 3064, 3084, 3097, 3120, 3124, 3158, 3179, 3184, 3195, 3211, 3539
Zero-point energy: 652 kJ/mol
Entropy at 298.15 K (vibrations below 60 cm^-1 counted as 60): 483.1 J/(mol K)
Rotational constants (GHz): 1.304, 0.295, 0.264

### COC(=O)c1ccc2cccc(C(N)=O)c2c1, C13H11NO3

28
COC(=O)c1ccc2cccc(C(N)=O)c2c1 C13H11NO3
H -4.028 -2.537 -2.052
H -3.264 -1.769 -3.471
C -3.651 -1.608 -2.472
C 0.497 0.543 1.876
C -2.829 -0.864 -0.425
O 1.853 -1.035 -1.982
H -0.935 0.681 3.483
H 4.021 0.937 0.308
C 0.699 0.195 0.513
H -4.450 -0.871 -2.481
H -2.838 -0.140 2.115
C -0.796 0.412 2.444
C -0.407 -0.271 -0.242
H 3.238 0.661 -3.116
C 2.826 1.163 2.091
O -3.929 -1.002 0.053
C 2.003 0.360 -0.045
C 1.584 1.019 2.648
C -1.648 -0.380 0.339
N 3.102 0.842 -2.138
O -2.542 -1.130 -1.706
H 1.414 1.267 3.687
C 2.282 -0.020 -1.468
H 3.655 1.521 2.686
H -0.267 -0.555 -1.272
H 3.228 1.779 -1.804
C 3.032 0.838 0.734
C -1.847 -0.038 1.697

Vibrational wavenumbers, cm⁻¹: 38, 55, 70, 97, 110, 149, 167, 188, 192, 262, 300, 309, 345, 352, 376, 395, 457, 495, 503, 511, 573, 574, 608, 633, 657, 710, 756, 768, 789, 797, 822, 864, 866, 902, 941, 949, 993, 1001, 1006, 1031, 1083, 1103, 1141, 1159, 1174, 1186, 1218, 1225, 1239, 1288, 1321, 1356, 1376, 1404, 1413, 1476, 1481, 1494, 1497, 1508, 1550, 1621, 1626, 1640, 1671, 1755, 1775, 3065, 3147, 3179, 3181, 3183, 3189, 3206, 3215, 3245, 3597, 3734
Zero-point energy: 570 kJ/mol
Entropy at 298.15 K (vibrations below 60 cm^-1 counted as 60): 508.3 J/(mol K)
Rotational constants (GHz): 0.744, 0.337, 0.237